Deprotonation enthalpies (calculated, isolated molecules, 298.15 K, ±0.02 eV):

**C=CC(CC(C=C)c1ccco1)B(O)O**

ion formed,atom,deprotonation enthalpy (eV)
C=CC(CC(C=C)c1ccco1)B([O-])O,O,15.318

**CC(=O)Oc1nccc(C(F)(F)F)n1**

ion formed,atom,deprotonation enthalpy (eV)
[CH2-]C(=O)Oc1nccc(C(F)(F)F)n1,C,15.365

**CC(=O)CC=CC(=O)CC=O**

ion formed,atom,deprotonation enthalpy (eV)
CC(=O)[CH-]C=CC(=O)CC=O,C,14.222
CC(=O)CC=CC(=O)[CH-]C=O,C,14.300
[CH2-]C(=O)CC=CC(=O)CC=O,C,15.305

**CS(=O)(=O)C1CCCC(Cl)C1**

ion formed,atom,deprotonation enthalpy (eV)
[CH2-]S(=O)(=O)C1CCCC(Cl)C1,C,15.669
CS(=O)(=O)[C-]1CCCC(Cl)C1,C,15.688

**C[Si](C)(C)C(O)c1ccccc1**

ion formed,atom,deprotonation enthalpy (eV)
C[Si](C)(C)C([O-])c1ccccc1,O,15.762

**OC([SiH3])C(O)Cc1cccs1**

ion formed,atom,deprotonation enthalpy (eV)
[O-]C(Cc1cccs1)C(O)[SiH3],O,15.239
[O-]C([SiH3])C(O)Cc1cccs1,O,15.272

**CS(=O)(=O)CCc1cccc(N)c1**

ion formed,atom,deprotonation enthalpy (eV)
CS(=O)(=O)CCc1cccc([NH-])c1,N,15.478
[CH2-]S(=O)(=O)CCc1cccc(N)c1,C,15.889
CS(=O)(=O)[CH-]Cc1cccc(N)c1,C,15.891

**CC(=O)NC1CCN(S(C)(=O)=O)C(=O)C1**

ion formed,atom,deprotonation enthalpy (eV)
CC(=O)[N-]C1CCN(S(C)(=O)=O)C(=O)C1,N,14.804
CC(=O)NC1[CH-]C(=O)N(S(C)(=O)=O)CC1,C,14.996
[CH2-]S(=O)(=O)N1CCC(NC(C)=O)CC1=O,C,15.230
[CH2-]C(=O)NC1CCN(S(C)(=O)=O)C(=O)C1,C,15.748